## Conformers (computed, isolated molecules, atoms numbered as in the SMILES, hydrogens last, ±0.4 kJ/mol)

### C=C[C@H](C)O/C=C\CC(=O)O

| conformer | shape | ΔE (kJ/mol) |
| --- | --- | --- |
| 1 | C1-C2-C3-C4 -120°; C2-C3-O5-C6 -67°; C3-O5-C6-C7 170°; C6-C7-C8-C9 -147°; C7-C8-C9-O10 -6° | 0.00 |
| 2 | C1-C2-C3-C4 -120°; C2-C3-O5-C6 -70°; C3-O5-C6-C7 -176°; C6-C7-C8-C9 148°; C7-C8-C9-O10 7° | 0.08 |
| 3 | C1-C2-C3-C4 114°; C2-C3-O5-C6 -75°; C3-O5-C6-C7 170°; C6-C7-C8-C9 -143°; C7-C8-C9-O10 -2° | 0.24 |
| 4 | C1-C2-C3-C4 -119°; C2-C3-O5-C6 -67°; C3-O5-C6-C7 -173°; C6-C7-C8-C9 -78°; C7-C8-C9-O10 -118° | 2.30 |
| 5 | C1-C2-C3-C4 113°; C2-C3-O5-C6 -76°; C3-O5-C6-C7 169°; C6-C7-C8-C9 79°; C7-C8-C9-O10 118° | 3.08 |

### CC(C)[C@]1(NN)CC[C@]1(C#C[C@H]1CCCO1)OCS(N)(=O)=O

| conformer | shape | ΔE (kJ/mol) |
| --- | --- | --- |
| 1 | C1-C2-C4-N5 178°; C2-C4-N5-N6 -70°; C4-N5-N6-H31 -32°; C8-C9-O17-C18 167°; C9-O17-C18-S19 -119°; hydrogen bond N20-H···O16 1.98 Å | 0.00 |
| 2 | C1-C2-C4-N5 172°; C2-C4-N5-N6 67°; C4-N5-N6-H31 101°; C8-C9-O17-C18 -179°; C9-O17-C18-S19 156° | 1.84 |
| 3 | C1-C2-C4-N5 -41°; C2-C4-N5-N6 -77°; C4-N5-N6-H31 -86°; C8-C9-O17-C18 35°; C9-O17-C18-S19 70°; hydrogen bond N20-H···O16 2.04 Å | 14.85 |
| 4 | C1-C2-C4-N5 -76°; C2-C4-N5-N6 60°; C4-N5-N6-H31 -149°; C8-C9-O17-C18 77°; C9-O17-C18-S19 -170° | 15.92 |
| 5 | C1-C2-C4-N5 -57°; C2-C4-N5-N6 -72°; C4-N5-N6-H31 -93°; C8-C9-O17-C18 78°; C9-O17-C18-S19 -150° | 21.57 |

### CC(C)[C@]1(NN)CC[C@]1(C#C[C@@H]1CCCO1)OCS(N)(=O)=O

| conformer | shape | ΔE (kJ/mol) |
| --- | --- | --- |
| 1 | C1-C2-C4-N5 50°; C2-C4-N5-N6 65°; C4-N5-N6-H31 -153°; C8-C9-O17-C18 129°; C9-O17-C18-S19 86°; hydrogen bond N6-H···O21 2.17 Å | 0.00 |
| 2 | C1-C2-C4-N5 51°; C2-C4-N5-N6 -88°; C4-N5-N6-H31 146°; C8-C9-O17-C18 147°; C9-O17-C18-S19 81°; hydrogen bond N20-H···O16 2.08 Å | 0.07 |
| 3 | C1-C2-C4-N5 54°; C2-C4-N5-N6 -97°; C4-N5-N6-H31 147°; C8-C9-O17-C18 37°; C9-O17-C18-S19 71°; hydrogen bond N20-H···O16 1.97 Å | 9.41 |
| 4 | C1-C2-C4-N5 52°; C2-C4-N5-N6 55°; C4-N5-N6-H31 153°; C8-C9-O17-C18 176°; C9-O17-C18-S19 152° | 15.23 |
| 5 | C1-C2-C4-N5 47°; C2-C4-N5-N6 55°; C4-N5-N6-H31 82°; C8-C9-O17-C18 72°; C9-O17-C18-S19 -163° | 16.34 |

### CC(C)[C@]1(NN)CC[C@@]1(C#C[C@@H]1CCCO1)OCS(N)(=O)=O

| conformer | shape | ΔE (kJ/mol) |
| --- | --- | --- |
| 1 | C1-C2-C4-N5 -62°; C2-C4-N5-N6 75°; C4-N5-N6-H31 -100°; C8-C9-O17-C18 -110°; C9-O17-C18-S19 -107°; hydrogen bond N6-H···O22 2.24 Å | 0.00 |
| 2 | C1-C2-C4-N5 -50°; C2-C4-N5-N6 -62°; C4-N5-N6-H31 -87°; C8-C9-O17-C18 -142°; C9-O17-C18-S19 -92° | 4.79 |
| 3 | C1-C2-C4-N5 -52°; C2-C4-N5-N6 -161°; C4-N5-N6-H31 -88°; C8-C9-O17-C18 -135°; C9-O17-C18-S19 -92°; hydrogen bond N6-H···O17 2.18 Å | 14.46 |
| 4 | C1-C2-C4-N5 72°; C2-C4-N5-N6 -167°; C4-N5-N6-H31 -90°; C8-C9-O17-C18 -34°; C9-O17-C18-S19 -71° | 18.95 |
| 5 | C1-C2-C4-N5 59°; C2-C4-N5-N6 29°; C4-N5-N6-H31 178°; C8-C9-O17-C18 -144°; C9-O17-C18-S19 -86°; hydrogen bond N6-H···O22 2.07 Å | 24.48 |